Calculated enthalpies of isomers of C3H8BNO3 (gas phase, 298.15 K, ±0.008 eV)

isomer	enthalpy above the lowest of these (eV)
CO[N@]1C[C@@H]1B(O)O	0.000
CO[N@]1C[C@H]1B(O)O	0.032